Computed conformers of COc1cncc2c1N[C@H]([C@@H](CN)n1cnc(F)n1)C2 (gas phase, atoms numbered as in the SMILES, hydrogens last, ±0.004 eV)

| conformer | shape | relative energy (eV) |
| --- | --- | --- |
| 1 | C1-O2-C3-C4 -1°; N9-C10-C11-C12 -44°; C10-C11-C12-N13 -174°; C11-C12-N13-H31 -79°; C10-C11-N14-C15 134° | 0.000 |
| 2 | C1-O2-C3-C4 1°; N9-C10-C11-C12 -51°; C10-C11-C12-N13 -75°; C11-C12-N13-H31 -154°; C10-C11-N14-C15 120°; hydrogen bond N9-H···N19 2.26 Å | 0.015 |
| 3 | C1-O2-C3-C4 0°; N9-C10-C11-C12 172°; C10-C11-C12-N13 -177°; C11-C12-N13-H31 -76°; C10-C11-N14-C15 89° | 0.018 |
| 4 | C1-O2-C3-C4 0°; N9-C10-C11-C12 -51°; C10-C11-C12-N13 -173°; C11-C12-N13-H31 -178°; C10-C11-N14-C15 -120° | 0.117 |